Bonds broken and formed (computed, isolated molecules, 298.15 K, bond dissociation enthalpies in kJ/mol, from a machine-learned potential, ±2 kJ/mol)

O=Cc1cc[nH]c1 + chlorine, ClCl → hydrogen chloride, Cl + O=Cc1cc[nH]c1Cl
Broken: H-C in O=Cc1cc[nH]c1 502.6, Cl-Cl in chlorine, ClCl 242.0
Formed: H-Cl in hydrogen chloride, Cl 431.1, C-Cl in O=Cc1cc[nH]c1Cl 423.6
ΔH = 744.6 - 854.7 = -110.1 kJ/mol

O=Cc1ccsn1 + chlorine, ClCl → hydrogen chloride, Cl + O=Cc1nscc1Cl
Broken: H-C in O=Cc1ccsn1 494.7, Cl-Cl in chlorine, ClCl 242.0
Formed: H-Cl in hydrogen chloride, Cl 431.1, C-Cl in O=Cc1nscc1Cl 403.3
ΔH = 736.7 - 834.4 = -97.7 kJ/mol

O=Cc1cn[nH]n1 + ammonia, N → formamide, NC=O + c1cn[nH]n1
Broken: C-C in O=Cc1cn[nH]n1 438.1, N-H in ammonia, N 448.6
Formed: C-N in formamide, NC=O 416.0, C-H in c1cn[nH]n1 501.9
ΔH = 886.7 - 917.9 = -31.2 kJ/mol

O=Cc1ncc(F)[nH]1 + hydrogen, [H][H] → formaldehyde, C=O + Fc1cnc[nH]1
Broken: C-C in O=Cc1ncc(F)[nH]1 442.1, H-H in hydrogen, [H][H] 435.4
Formed: C-H in formaldehyde, C=O 368.5, C-H in Fc1cnc[nH]1 486.9
ΔH = 877.5 - 855.4 = 22.1 kJ/mol

O=Cc1ncnc(F)n1 + methane, C → acetaldehyde, CC=O + Fc1ncncn1
Broken: C-C in O=Cc1ncnc(F)n1 375.8, C-H in methane, C 438.0
Formed: C-C in acetaldehyde, CC=O 353.0, C-H in Fc1ncncn1 458.1
ΔH = 813.8 - 811.1 = 2.7 kJ/mol